Bonds broken and formed, calculated (gas phase, 298.15 K, bond dissociation enthalpies in kJ/mol, from a machine-learned potential, ±2 kJ/mol)

C#CC1CCN(N(C)C)CC1 + F (hydrogen fluoride) -> C#CF (fluoroacetylene) + CN(C)N1CCCCC1; broken C-C in C#CC1CCN(N(C)C)CC1 521.3, F-H in F (hydrogen fluoride) 570.3; formed C-F in C#CF (fluoroacetylene) 542.4, C-H in CN(C)N1CCCCC1 415.3; ΔH 1091.6 - 957.7 = 133.9 kJ/mol